## Tautomers (computed, isolated molecules, 298.15 K, ±0.011 to 0.03 eV)

| tautomer A | tautomer B | ΔH (A to B) (eV) | ΔG (A to B) (eV) |
| --- | --- | --- | --- |
| NC(C=O)C(=O)NCF | N=C(CO)C(O)=NCF | 0.685 | 0.677 |
| NC(C=O)C(=O)NCF | N=C(C=O)C(O)NCF | 1.019 | 1.030 |
| NC(C=O)C(=O)NCF | N=C(CO)C(=O)NCF | 0.191 | 0.176 |
| NC(C=O)C(=O)NCF | NC(=CO)C(O)=NCF | 0.509 | 0.540 |
| C=CC(=C)S | C=CC(C)=S | -0.137 | -0.131 |
| CS(=O)(=O)c1ccc2cc(N)oc2c1 | CS(=O)(=O)c1ccc2c(c1)OC(=N)C2 | 0.117 | 0.115 |